**Calculated reaction enthalpies from bond strengths (isolated molecules, 298.15 K, bond dissociation enthalpies in kcal/mol, ±0.5 kcal/mol)**

CCCCC(C)C(N)=O + [H][H] -> CCCCC(C)C=O + N: ΔH 6.6 kcal/mol
  broken: C-N in CCCCC(C)C(N)=O 98.8, H-H in [H][H] 104.1
  formed: C-H in CCCCC(C)C=O 89.1, N-H in N 107.2